## Heats of reaction, computed (isolated molecules, 298.15 K, machine-learned potential, ±0.6 kcal/mol)

reaction: type, reaction enthalpy (kcal/mol), Gibbs energy of reaction (kcal/mol)
C#CCOC(=O)CC#C + ClCl ⇌ C#CCC(=O)OC(Cl)C#C + Cl: chlorination of a saturated carbon, -26.3, -25.7
NCc1cc[nH]n1 + ClCl ⇌ NC(Cl)c1cc[nH]n1 + Cl: chlorination of a saturated carbon, -34.3, -33.4
COc1cccc(C)c1 + O[N+](=O)[O-] ⇌ COc1cc(C)ccc1[N+](=O)[O-] + O: nitration of the aromatic ring with nitric acid, -25.4, -24.1
CC(=O)CCC(C)(N)O + ClCl ⇌ CC(=O)CC(Cl)C(C)(N)O + Cl: chlorination of a saturated carbon, -28.6, -27.9